Calculated torsional profiles (isolated molecules, the rest relaxed at each angle, atoms numbered as in the SMILES, hydrogens last, ±0.4 kJ/mol)

C=C([C@@H]1CO1)[Si](C)(C)C

C1-C2-Si6-C7 angle (degrees): energy (kJ/mol)
0: 0
30: 4
60: 5
90: 1
120: 0
150: 3
180: 5
210: 1
240: 0
270: 3
300: 5
330: 1

O[C@H]1CC[C@@H](Br)CC1

H9-O1-C2-C3 angle (degrees): energy (kJ/mol)
0: 4
30: 2
60: 1
90: 4
120: 6
150: 3
180: 1
210: 2
240: 4
270: 2
300: 0
330: 2

N#CCc1ccccn1

C2-C3-C4-C5 angle (degrees): energy (kJ/mol)
0: 0
30: 2
60: 5
90: 6
120: 8
150: 10
180: 12
210: 10
240: 8
270: 6
300: 5
330: 2

C1SC[C@@H]([C@@H]2CO2)S1

C3-C4-C5-C6 angle (degrees): energy (kJ/mol)
0: 7
30: 4
60: 7
90: 12
120: 2
150: 3
180: 10
210: 15
240: 4
270: 1
300: 9
330: 14